Computed enthalpies of isomers (isolated molecules, 298.15 K):

C17H18N4S (±0.3 kcal/mol):

isomer: ΔH relative to the lowest isomer listed (kcal/mol)
C(=C/[C@H]1CCC[C@H]2C[C@H]21)/c1nnncc1Sc1ccccn1: 0.0
C(=C/[C@H]1CCC[C@@H]2C[C@@H]21)/c1nnncc1Sc1ccccn1: 1.4

C11H7N3 (±0.6 kcal/mol):

c1cc2cc3cncnc3cc2cn1: 0.0
N#Cc1cnc(-c2ccccc2)nc1: 5.6

C12H13ClS (±0.6 kcal/mol):

Clc1ccccc1/C=C/[C@H]1CCCS1: 0.0
CS[C@H]1CCC=C1c1ccc(Cl)cc1: 0.0
C=C[C@H](CCl)S/C=C/c1ccccc1: 19.1
S=C(Cc1ccc(Cl)cc1)C1CCC1: 19.6
C=C[C@H](S/C=C\Cl)c1ccc(C)cc1: 19.9
C=C[C@H](S/C=C\C)c1ccc(Cl)cc1: 20.0

C5H10O2 (±0.3 kcal/mol):

C=CCOCOC: 0.0
COC[C@H]1O[C@@H]1C: 2.9

C5H8OS (±0.17 kcal/mol):

CC(=O)/C=C/CS: 0.0
CC(=O)/C=C\CS: 1.3

C8H13NO4 (±0.2 kcal/mol):

COC(=O)COC(=O)/C=C/N(C)C: 0.0
COC(=O)COC(=O)/C=C\N(C)C: 4.9